# Proton affinities, calculated (isolated molecules, 298.15 K, ±2 kJ/mol)

## CSC1CCC(=O)C(C#N)C1

ion formed               atom  proton affinity (kJ/mol)
C[SH+]C1CCC(=O)C(C#N)C1  S     820
CSC1CCC(=O)C(C#[NH+])C1  N     816
CSC1CCC(=[OH+])C(C#N)C1  O     813

## CC(=O)CNC(=O)C(N)C(C)=O

ion formed                    atom  proton affinity (kJ/mol)
CC(=O)CNC(=O)C([NH3+])C(C)=O  N     936
CC(=O)CNC(=[OH+])C(N)C(C)=O   O     911

## CCCPOc1ccccc1

ion formed          atom  proton affinity (kJ/mol)
CCC[PH2+]Oc1ccccc1  P     916
CCCP[OH+]c1ccccc1   O     798

## O=C(O)c1cnc(C2CC2)cn1

ion formed                  atom  proton affinity (kJ/mol)
O=C(O)c1cnc(C2CC2)c[nH+]1   N     887
O=C(O)c1c[nH+]c(C2CC2)cn1   N     877
OC(=[OH+])c1cnc(C2CC2)cn1   O     848
O=C([OH2+])c1cnc(C2CC2)cn1  O     766

## COC(CC1CC1)=NCc1ccccc1

ion formed                  atom  proton affinity (kJ/mol)
COC(CC1CC1)=[NH+]Cc1ccccc1  N     991
C[OH+]C(CC1CC1)=NCc1ccccc1  O     804